Calculated electron affinities of radicals (isolated molecules, 298.15 K, machine-learned potential, ±2 kJ/mol)

radical                              anion                                 electron affinity (kJ/mol)
N#C[CH]C(=O)Nc1cccc(C(=O)O)c1        N#C[CH-]C(=O)Nc1cccc(C(=O)O)c1        301
N#CCC(=O)[N]c1cccc(C(=O)O)c1         N#CCC(=O)[N-]c1cccc(C(=O)O)c1         336
N#CCC(=O)Nc1cccc(C([O])=O)c1         N#CCC(=O)Nc1cccc(C(=O)[O-])c1         372
N#C[CH]C(=O)Nc1cccc(C(F)(F)F)c1      N#C[CH-]C(=O)Nc1cccc(C(F)(F)F)c1      308
N#CCC(=O)[N]c1cccc(C(F)(F)F)c1       N#CCC(=O)[N-]c1cccc(C(F)(F)F)c1       345
N#C[CH]C(=O)Nc1cccc(C=O)c1           N#C[CH-]C(=O)Nc1cccc(C=O)c1           303
N#CCC(=O)[N]c1cccc(C=O)c1            N#CCC(=O)[N-]c1cccc(C=O)c1            343
N#C[CH]C(=O)Nc1cccc(CO)c1            N#C[CH-]C(=O)Nc1cccc(CO)c1            295
N#CCC(=O)[N]c1cccc(CO)c1             N#CCC(=O)[N-]c1cccc(CO)c1             323
N#CCC(=O)Nc1cccc(C[O])c1             N#CCC(=O)Nc1cccc(C[O-])c1             232
N#C[CH]C(=O)Nc1cccc(N)c1             N#C[CH-]C(=O)Nc1cccc(N)c1             281
N#CCC(=O)[N]c1cccc(N)c1              N#CCC(=O)[N-]c1cccc(N)c1              308
N#CCC(=O)Nc1cccc([NH])c1             N#CCC(=O)Nc1cccc([NH-])c1             212
N#C[CH]C(=O)Nc1cccc(S)c1             N#C[CH-]C(=O)Nc1cccc(S)c1             297
N#CCC(=O)[N]c1cccc(S)c1              N#CCC(=O)[N-]c1cccc(S)c1              325
N#CCC(=O)Nc1cccc([S])c1              N#CCC(=O)Nc1cccc([S-])c1              269
N#C[CH]C(=O)Nc1cccc([N+](=O)[O-])c1  N#C[CH-]C(=O)Nc1cccc([N+](=O)[O-])c1  319
N#CCC(=O)[N]c1cccc([N+](=O)[O-])c1   N#CCC(=O)[N-]c1cccc([N+](=O)[O-])c1   362
N#C[CH]C(=O)Nc1ccccc1                N#C[CH-]C(=O)Nc1ccccc1                285
N#CCC(=O)[N]c1ccccc1                 N#CCC(=O)[N-]c1ccccc1                 308
N#Cc1cccc([N]C(=O)CBr)c1             N#Cc1cccc([N-]C(=O)CBr)c1             344
N#Cc1cccc(NC(=O)[CH]Br)c1            N#Cc1cccc(NC(=O)[CH-]Br)c1            244
N#Cc1cccc([N]C(=O)CC(N)=O)c1         N#Cc1cccc([N-]C(=O)CC(N)=O)c1         355
N#Cc1cccc(NC(=O)[CH]C(N)=O)c1        N#Cc1cccc(NC(=O)[CH-]C(N)=O)c1        307
N#Cc1cccc(NC(=O)CC([NH])=O)c1        N#Cc1cccc(NC(=O)CC([NH-])=O)c1        387
N#Cc1cccc([N]C(=O)CC2CC2)c1          N#Cc1cccc([N-]C(=O)CC2CC2)c1          313
N#Cc1cccc(NC(=O)[CH]C2CC2)c1         N#Cc1cccc(NC(=O)[CH-]C2CC2)c1         200
N#Cc1cccc([N]C(=O)CCO)c1             N#Cc1cccc([N-]C(=O)CCO)c1             341
N#Cc1cccc(NC(=O)[CH]CO)c1            N#Cc1cccc(NC(=O)[CH-]CO)c1            243